Computed reaction thermochemistry (gas phase, 298.15 K, ±0.7 kcal/mol):

reaction,type,heat of reaction (kcal/mol)
OB(O)c1cc(C2CO2)[nH]n1 + chlorine (ClCl) -> OB(O)c1cc(C2OC2Cl)[nH]n1 + hydrogen chloride (Cl),chlorination of a saturated carbon,-29.9